Computed forces (eV/Å, ±0.009) and positions (Å), distorted molecules. Atoms in the order of the SMILES, hydrogens last

CC(C)c1ccc(-c2ccccc2)s1

Energy above the relaxed shape: 2.049 eV

Forces:
C1 3.101 -1.940 -0.450
C2 0.656 1.293 0.767
C3 -3.466 -1.074 -2.288
C4 4.898 -2.618 -1.389
C5 -3.978 1.501 2.454
C6 -8.996 -2.084 -5.703
C7 7.443 3.137 6.204
C8 0.029 -0.198 0.044
C9 0.987 -1.312 -1.128
C10 -0.300 -1.325 -1.585
C11 0.257 -0.457 -0.138
C12 0.922 -1.302 -0.742
C13 2.183 -1.223 0.456
S14 -1.587 -0.293 -1.483
H15 -0.474 0.871 -0.149
H16 -1.831 -0.151 -0.775
H17 -0.645 0.911 1.151
H18 0.302 -0.125 0.198
H19 0.251 -0.201 0.306
H20 0.133 0.505 0.692
H21 1.791 0.955 0.955
H22 0.694 0.484 0.475
H23 1.800 -0.382 -0.088
H24 -0.152 0.602 0.818
H25 -0.964 1.516 0.766
H26 0.140 0.602 0.774
H27 -1.053 0.566 -0.360
H28 -2.139 1.744 0.220

Positions:
C1 0.901 -0.909 -3.644
C2 0.123 -1.807 -2.682
C3 1.025 -2.982 -2.190
C4 -0.393 -0.903 -1.536
C5 -1.617 -0.618 -1.274
C6 -1.704 0.171 0.042
C7 -0.573 0.344 0.500
C8 -0.279 1.163 1.756
C9 -1.129 2.226 2.180
C10 -0.849 2.944 3.344
C11 0.236 2.632 4.132
C12 1.087 1.621 3.744
C13 0.831 0.889 2.554
S14 0.800 -0.353 -0.284
H15 0.362 -0.080 -4.019
H16 1.903 -0.594 -3.139
H17 1.265 -1.539 -4.540
H18 -0.773 -2.190 -3.193
H19 0.375 -3.579 -1.554
H20 1.219 -3.623 -3.087
H21 1.910 -2.778 -1.703
H22 -2.483 -0.994 -1.856
H23 -2.729 0.528 0.377
H24 -1.917 2.397 1.442
H25 -1.537 3.680 3.577
H26 0.409 3.139 5.041
H27 1.999 1.313 4.314
H28 1.648 0.058 2.315

CP(C)CC(O)(O)[N+](=O)[O-]

Energy above the relaxed shape: 0.508 eV

Forces:
C1 -2.026 -1.327 1.924
P2 0.148 0.387 -1.464
C3 2.494 0.373 1.174
C4 -0.371 -1.391 -0.888
C5 -2.339 2.125 0.567
O6 1.983 -0.239 -0.557
O7 0.112 -1.552 0.894
N8 2.045 4.380 2.028
O9 -1.840 -3.617 -1.224
O10 0.039 -0.575 -0.797
H11 0.174 -0.017 -0.434
H12 0.516 0.058 0.139
H13 1.374 0.710 -1.123
H14 -0.297 -0.054 0.132
H15 0.154 -0.683 0.110
H16 -2.068 0.517 -0.836
H17 0.142 0.109 0.304
H18 0.276 1.045 0.156
H19 -0.586 -0.262 0.780
H20 0.067 0.011 -0.889

Positions:
C1 0.606 1.724 -1.400
P2 1.091 0.022 -0.779
C3 0.807 -0.929 -2.365
C4 -0.414 -0.499 0.112
C5 -0.268 -0.152 1.542
O6 0.763 -0.673 2.218
O7 -0.378 1.273 1.664
N8 -1.490 -0.760 2.351
O9 -1.944 -1.764 2.001
O10 -1.787 -0.111 3.372
H11 0.488 2.352 -0.505
H12 -0.383 1.657 -1.893
H13 1.316 2.098 -2.057
H14 1.579 -0.621 -3.083
H15 0.951 -1.969 -2.161
H16 -0.137 -0.799 -2.757
H17 -1.321 -0.081 -0.337
H18 -0.512 -1.618 0.018
H19 1.545 -0.539 1.621
H20 -0.495 1.407 2.635

Clc1ccc(/C=C\[C@@H]2C[C@H]2c2ccco2)cc1

Energy above the relaxed shape: 0.589 eV

Forces:
Cl1 0.260 0.630 0.597
C2 -1.334 -0.485 -1.309
C3 -0.782 0.480 -0.409
C4 -0.257 -0.876 -0.083
C5 0.549 0.210 -0.479
C6 -0.628 0.165 -0.119
C7 0.516 0.221 0.374
C8 -1.027 -1.924 -0.062
C9 -0.033 1.147 2.124
C10 0.838 1.217 -0.676
C11 0.286 -2.027 -0.452
C12 -0.079 0.576 0.683
C13 -0.265 -2.592 0.495
C14 0.516 2.290 -0.369
O15 -0.158 -0.061 -0.582
C16 -3.982 -0.444 -3.140
C17 2.656 0.846 2.493
H18 0.191 0.157 0.114
H19 0.074 0.273 0.103
H20 0.099 0.488 -0.167
H21 0.208 0.638 0.402
H22 0.358 0.283 -0.087
H23 -0.113 -0.742 -0.576
H24 0.168 0.313 -0.643
H25 -0.379 -0.352 0.322
H26 0.022 0.125 -0.304
H27 -0.135 0.834 0.066
H28 -0.145 -0.152 0.270
H29 2.605 -0.913 1.581
H30 -0.030 -0.324 -0.165

Positions:
Cl1 -2.762 -1.155 -4.463
C2 -2.076 -0.080 -3.220
C3 -2.654 1.155 -2.985
C4 -2.135 2.009 -2.031
C5 -1.059 1.584 -1.234
C6 -0.501 2.495 -0.250
C7 -0.015 2.154 0.934
C8 0.072 0.825 1.479
C9 0.420 0.548 2.896
C10 1.408 0.194 1.868
C11 1.661 -1.178 1.545
C12 1.447 -2.363 2.193
C13 1.865 -3.390 1.316
C14 2.268 -2.850 0.170
O15 2.188 -1.462 0.313
C16 -0.439 0.373 -1.504
C17 -1.014 -0.500 -2.525
H18 -3.535 1.413 -3.566
H19 -2.632 2.946 -1.858
H20 -0.603 3.538 -0.464
H21 0.375 2.924 1.559
H22 -0.650 0.098 1.090
H23 0.652 1.433 3.532
H24 -0.082 -0.237 3.478
H25 2.255 0.875 1.692
H26 1.088 -2.500 3.207
H27 1.869 -4.478 1.492
H28 2.699 -3.164 -0.768
H29 0.376 0.056 -1.006
H30 -0.520 -1.433 -2.704

C#CCC(=O)C(=O)CS

Energy above the relaxed shape: 0.849 eV

Forces:
C1 0.786 -1.331 -3.003
C2 -1.242 1.333 5.300
C3 2.114 3.256 -3.914
C4 -0.336 1.053 -0.190
O5 1.766 -1.944 0.855
C6 -2.365 3.134 -2.090
O7 2.028 -3.212 0.558
C8 0.874 -0.135 2.387
S9 0.204 0.052 -0.239
H10 -0.086 -0.232 -0.191
H11 -2.173 0.183 0.147
H12 -0.876 -1.976 0.916
H13 -0.961 0.076 -0.006
H14 0.295 -0.029 -0.423
H15 -0.029 -0.226 -0.109

Positions:
C1 0.042 -0.602 -3.611
C2 -0.097 0.041 -2.638
C3 -0.457 0.603 -1.262
C4 0.204 0.054 -0.089
O5 0.991 -0.820 -0.222
C6 -0.092 0.734 1.260
O7 -0.747 1.819 1.227
C8 0.395 0.013 2.410
S9 -0.631 -1.464 2.705
H10 0.311 -1.010 -4.547
H11 -1.482 0.616 -1.129
H12 -0.125 1.734 -1.413
H13 1.480 -0.240 2.329
H14 0.217 0.603 3.323
H15 -0.041 -2.187 1.755

NC[C@@H](C[SiH3])N=O

Energy above the relaxed shape: 8.672 eV

Forces:
N1 -5.288 -5.289 5.214
C2 3.467 7.828 0.583
C3 -1.211 -0.970 -2.137
C4 7.504 4.799 -8.641
Si5 -9.400 -6.154 -5.214
N6 8.485 3.413 -3.551
O7 -6.028 1.027 4.021
H8 -0.347 -0.369 -4.081
H9 5.715 2.618 -1.103
H10 2.214 -0.892 2.185
H11 -4.342 -2.791 2.374
H12 -0.725 -3.678 -1.069
H13 1.052 -1.133 1.619
H14 -0.648 -0.775 3.419
H15 -2.106 0.703 3.938
H16 0.137 2.221 0.496
H17 1.522 -0.557 1.945

Positions:
N1 0.222 1.320 1.443
C2 0.585 -0.468 1.211
C3 0.798 -0.532 -0.171
C4 -0.367 0.085 -0.799
Si5 -1.854 -0.454 -0.785
N6 1.823 0.221 -0.643
O7 2.886 -0.276 -1.426
H8 0.178 1.357 2.648
H9 1.018 1.772 1.408
H10 1.513 -0.436 1.627
H11 -0.162 -0.847 1.686
H12 1.139 -1.451 -0.452
H13 -0.512 1.206 -0.984
H14 -0.094 0.116 -2.231
H15 -2.190 -0.151 0.451
H16 -1.960 -2.120 -1.034
H17 -2.865 0.133 -2.006

CSCC(=N)OC[SiH3]

Energy above the relaxed shape: 0.296 eV

Forces:
C1 0.007 -0.015 -0.003
S2 -0.001 0.000 -0.011
C3 -0.002 0.001 0.010
C4 0.056 -0.008 -0.006
N5 -0.035 -0.001 0.003
O6 0.082 0.125 0.113
C7 0.104 -0.976 -0.103
Si8 -1.562 2.715 -2.023
H9 0.004 0.007 0.000
H10 -0.001 0.003 0.001
H11 -0.008 0.003 0.010
H12 -0.004 0.003 0.007
H13 0.005 0.001 -0.011
H14 0.006 0.003 -0.006
H15 0.029 0.091 0.082
H16 -0.005 -0.275 -0.173
H17 0.816 -0.067 0.310
H18 -0.243 -0.322 0.795
H19 0.750 -1.290 1.007

Positions:
C1 -1.754 -2.838 0.139
S2 -1.940 -2.020 -1.455
C3 -1.450 -0.362 -0.976
C4 0.026 -0.197 -0.694
N5 0.984 -0.958 -1.010
O6 0.221 0.960 -0.027
C7 1.593 1.287 0.258
Si8 1.656 2.788 1.309
H9 -2.041 -3.877 -0.002
H10 -0.722 -2.795 0.480
H11 -2.412 -2.384 0.876
H12 -1.721 0.298 -1.801
H13 -2.018 -0.037 -0.104
H14 0.610 -1.765 -1.506
H15 2.149 1.373 -0.677
H16 2.055 0.472 0.817
H17 2.997 3.244 1.531
H18 0.847 2.727 2.489
H19 0.981 3.973 0.432